Bond lengths and angles (calculated, isolated molecules, atoms numbered as in the SMILES, hydrogens last):

**O=C(c1ccccn1)[C@@H]1CCC[C@H]2CCCC[C@H]2CC1**

bond: length (Å)
O1=C2: 1.215
C2-C3: 1.509
C3:C4: 1.394
C4:C5: 1.386
C5:C6: 1.389
C6:C7: 1.390
C7:N8: 1.334
C2-C9: 1.513
C9-C10: 1.545
C10-C11: 1.533
C11-C12: 1.537
C12-C13: 1.539
C13-C14: 1.534
C14-C15: 1.524
C15-C16: 1.523
C16-C17: 1.523
C17-C18: 1.530
C18-C19: 1.530
C19-C20: 1.534
N8:C3: 1.337
C20-C9: 1.528
C18-C13: 1.540
C4-H21: 1.080
C5-H22: 1.081
C6-H23: 1.080
C7-H24: 1.082
C9-H25: 1.091
C10-H26: 1.092
C10-H27: 1.091
C11-H28: 1.092
C11-H29: 1.094
C12-H30: 1.093
C12-H31: 1.094
C13-H32: 1.093
C14-H33: 1.095
C14-H34: 1.092
C15-H35: 1.094
C15-H36: 1.091
C16-H37: 1.091
C16-H38: 1.094
C17-H39: 1.093
C17-H40: 1.095
C18-H41: 1.098
C19-H42: 1.092
C19-H43: 1.092
C20-H44: 1.088
C20-H45: 1.091

angle: value (degrees)
O1-C2-C3: 118.9
O1-C2-C9: 122.8
C3-C2-C9: 118.2
C2-C3-C4: 118.8
C2-C3-N8: 117.8
C4-C3-N8: 123.3
C3-C4-C5: 118.5
C4-C5-C6: 118.6
C5-C6-C7: 118.6
C6-C7-N8: 123.5
C7-N8-C3: 117.4
C2-C9-C10: 107.4
C2-C9-C20: 110.3
C10-C9-C20: 115.5

**O=C(c1ccccn1)[C@@H]1CCCN1**

bond: length (Å)
O1=C2: 1.215
C2-C3: 1.502
C3:C4: 1.392
C4:C5: 1.386
C5:C6: 1.389
C6:C7: 1.391
C7:N8: 1.333
C2-C9: 1.510
C9-C10: 1.561
C10-C11: 1.528
C11-C12: 1.526
C12-N13: 1.465
N8:C3: 1.338
N13-C9: 1.462
C4-H14: 1.079
C5-H15: 1.081
C6-H16: 1.080
C7-H17: 1.082
C9-H18: 1.089
C10-H19: 1.089
C10-H20: 1.088
C11-H21: 1.089
C11-H22: 1.091
C12-H23: 1.093
C12-H24: 1.088
N13-H25: 1.014

angle: value (degrees)
O1-C2-C3: 120.1
O1-C2-C9: 122.3
C3-C2-C9: 117.6
C2-C3-C4: 119.3
C2-C3-N8: 117.1
C4-C3-N8: 123.6
C3-C4-C5: 118.4
C4-C5-C6: 118.6
C5-C6-C7: 118.7
C6-C7-N8: 123.4
C7-N8-C3: 117.3
C2-C9-C10: 110.2
C2-C9-N13: 110.7
C10-C9-N13: 107.4

**O=C(c1cccnc1)[C@@H](Br)[C@@H](O)[C@@H]1CC[C@@H]2NCC[C@@H]2C1**

bond: length (Å)
O1=C2: 1.217
C2-C3: 1.487
C3:C4: 1.393
C4:C5: 1.387
C5:C6: 1.390
C6:N7: 1.337
N7:C8: 1.331
C2-C9: 1.519
C9-Br10: 1.953
C9-C11: 1.528
C11-O12: 1.408
C11-C13: 1.537
C13-C14: 1.528
C14-C15: 1.524
C15-C16: 1.519
C16-N17: 1.468
N17-C18: 1.476
C18-C19: 1.549
C19-C20: 1.528
C20-C21: 1.530
C8:C3: 1.398
C21-C13: 1.528
C20-C16: 1.534
C4-H22: 1.081
C5-H23: 1.080
C6-H24: 1.082
C8-H25: 1.082
C9-H26: 1.085
C11-H27: 1.093
O12-H28: 0.965
C13-H29: 1.096
C14-H30: 1.096
C14-H31: 1.089
C15-H32: 1.093
C15-H33: 1.091
C16-H34: 1.095
N17-H35: 1.011
C18-H36: 1.089
C18-H37: 1.090
C19-H38: 1.090
C19-H39: 1.090
C20-H40: 1.093
C21-H41: 1.093
C21-H42: 1.097

angle: value (degrees)
O1-C2-C3: 120.9
O1-C2-C9: 120.2
C3-C2-C9: 118.9
C2-C3-C4: 123.6
C2-C3-C8: 118.2
C4-C3-C8: 118.2
C3-C4-C5: 118.5
C4-C5-C6: 118.7
C5-C6-N7: 123.8
C6-N7-C8: 117.0
N7-C8-C3: 123.9
C2-C9-Br10: 106.0
C2-C9-C11: 114.0
Br10-C9-C11: 110.8

**O=C(c1cccnc1)[C@@H](Br)[C@@H](O)[C@@H]1CC[C@H]2NCC[C@@H]2C1**

bond: length (Å)
O1=C2: 1.216
C2-C3: 1.488
C3:C4: 1.393
C4:C5: 1.386
C5:C6: 1.390
C6:N7: 1.337
N7:C8: 1.331
C2-C9: 1.523
C9-Br10: 1.954
C9-C11: 1.526
C11-O12: 1.421
C11-C13: 1.525
C13-C14: 1.534
C14-C15: 1.532
C15-C16: 1.512
C16-N17: 1.457
N17-C18: 1.481
C18-C19: 1.547
C19-C20: 1.525
C20-C21: 1.514
C8:C3: 1.398
C21-C13: 1.535
C20-C16: 1.517
C4-H22: 1.080
C5-H23: 1.080
C6-H24: 1.082
C8-H25: 1.082
C9-H26: 1.086
C11-H27: 1.094
O12-H28: 0.962
C13-H29: 1.094
C14-H30: 1.092
C14-H31: 1.093
C15-H32: 1.093
C15-H33: 1.092
C16-H34: 1.105
N17-H35: 1.010
C18-H36: 1.093
C18-H37: 1.089
C19-H38: 1.091
C19-H39: 1.088
C20-H40: 1.096
C21-H41: 1.093
C21-H42: 1.093

angle: value (degrees)
O1-C2-C3: 121.0
O1-C2-C9: 119.9
C3-C2-C9: 119.1
C2-C3-C4: 123.7
C2-C3-C8: 118.2
C4-C3-C8: 118.1
C3-C4-C5: 118.6
C4-C5-C6: 118.6
C5-C6-N7: 123.8
C6-N7-C8: 117.0
N7-C8-C3: 123.9
C2-C9-Br10: 105.9
C2-C9-C11: 112.2
Br10-C9-C11: 111.0

**O=C(c1cccnc1)[C@@](O)(c1cccc(B(O)O)n1)c1ncsn1**

bond: length (Å)
O1=C2: 1.213
C2-C3: 1.485
C3:C4: 1.394
C4:C5: 1.386
C5:C6: 1.390
C6:N7: 1.336
N7:C8: 1.332
C2-C9: 1.554
C9-O10: 1.408
C9-C11: 1.521
C11:C12: 1.396
C12:C13: 1.383
C13:C14: 1.393
C14:C15: 1.389
C15-B16: 1.572
B16-O17: 1.359
B16-O18: 1.356
C15:N19: 1.353
C9-C20: 1.511
C20:N21: 1.368
N21:C22: 1.305
C22:S23: 1.707
S23:N24: 1.646
C8:C3: 1.398
N19:C11: 1.327
N24:C20: 1.313
C4-H25: 1.080
C5-H26: 1.080
C6-H27: 1.082
C8-H28: 1.081
O10-H29: 0.971
C12-H30: 1.079
C13-H31: 1.081
C14-H32: 1.081
O17-H33: 0.959
O18-H34: 0.965
C22-H35: 1.079

angle: value (degrees)
O1-C2-C3: 121.4
O1-C2-C9: 116.5
C3-C2-C9: 122.1
C2-C3-C4: 124.4
C2-C3-C8: 117.5
C4-C3-C8: 118.1
C3-C4-C5: 118.4
C4-C5-C6: 118.8
C5-C6-N7: 123.7
C6-N7-C8: 117.0
N7-C8-C3: 124.0
C2-C9-O10: 107.9
C2-C9-C11: 110.3
C2-C9-C20: 109.3

**O=C(c1cccnc1)[C@@H](S)c1cccc2ccncc12**

bond: length (Å)
O1=C2: 1.212
C2-C3: 1.491
C3:C4: 1.393
C4:C5: 1.387
C5:C6: 1.390
C6:N7: 1.337
N7:C8: 1.331
C2-C9: 1.528
C9-S10: 1.817
C9-C11: 1.514
C11:C12: 1.375
C12:C13: 1.412
C13:C14: 1.368
C14:C15: 1.416
C15:C16: 1.413
C16:C17: 1.369
C17:N18: 1.358
N18:C19: 1.314
C19:C20: 1.420
C8:C3: 1.398
C20:C11: 1.427
C20:C15: 1.416
C4-H21: 1.081
C5-H22: 1.080
C6-H23: 1.082
C8-H24: 1.082
C9-H25: 1.088
S10-H26: 1.339
C12-H27: 1.082
C13-H28: 1.081
C14-H29: 1.081
C16-H30: 1.081
C17-H31: 1.081
C19-H32: 1.083

angle: value (degrees)
O1-C2-C3: 121.0
O1-C2-C9: 121.8
C3-C2-C9: 117.1
C2-C3-C4: 123.6
C2-C3-C8: 118.3
C4-C3-C8: 118.1
C3-C4-C5: 118.6
C4-C5-C6: 118.6
C5-C6-N7: 123.8
C6-N7-C8: 117.0
N7-C8-C3: 123.9
C2-C9-S10: 112.1
C2-C9-C11: 110.2
S10-C9-C11: 112.6